Bond dissociation enthalpies (computed, gas phase, 298.15 K, ±2 kJ/mol)

CCCC(=S)OC

bond: radicals formed; bond dissociation enthalpy (kJ/mol)
- C-C: [CH3] + [CH2]CC(=S)OC; 378
- C-C: [CH2]C + [CH2]C(=S)OC; 329
- C-C: [CH2]CC + CO[C]=S; 376
- C-O: CCC[C]=S + C[O]; 400
- C-O: CCCC([O])=S + [CH3]; 261
- C-H: [CH2]CCC(=S)OC + [H]; 425
- C-H: C[CH]CC(=S)OC + [H]; 413
- C-H: CC[CH]C(=S)OC + [H]; 367
- C-H: [CH2]OC(=S)CCC + [H]; 416

O=S(=O)(NCCO)c1nnsn1

- N-S: O=[S](=O)c1nnsn1 + [NH]CCO; 328
- C-N: [NH]S(=O)(=O)c1nnsn1 + [CH2]CO; 400
- C-C: [CH2]NS(=O)(=O)c1nnsn1 + [CH2]O; 357
- C-O: [CH2]CNS(=O)(=O)c1nnsn1 + [OH]; 401
- C-S: O=[S](=O)NCCO + [c]1nnsn1; 337
- N-H: O=S(=O)([N]CCO)c1nnsn1 + [H]; 435
- C-H: O=S(=O)(N[CH]CO)c1nnsn1 + [H]; 394
- C-H: O=S(=O)(NC[CH]O)c1nnsn1 + [H]; 397
- O-H: [O]CCNS(=O)(=O)c1nnsn1 + [H]; 445

O=C(O)C1CCSCC1

- C-O: O=[C]C1CCSCC1 + [OH]; 456
- C-C: O=[C]O + [CH]1CCSCC1; 382
- O-H: [O]C(=O)C1CCSCC1 + [H]; 457
- C-H: O=C(O)[C]1CCSCC1 + [H]; 379
- C-H: O=C(O)C1[CH]CSCC1 + [H]; 416
- C-H: O=C(O)C1C[CH]SCC1 + [H]; 390

CC(C)Oc1cccs1

- C-C: [CH3] + C[CH]Oc1cccs1; 368
- C-O: C[CH]C + [O]c1cccs1; 221
- C-O: CC(C)[O] + [c]1cccs1; 433
- C-H: [CH2]C(C)Oc1cccs1 + [H]; 429
- C-H: C[C](C)Oc1cccs1 + [H]; 402
- C-H: CC(C)Oc1[c]ccs1 + [H]; 484
- C-H: CC(C)Oc1c[c]cs1 + [H]; 480
- C-H: CC(C)Oc1cc[c]s1 + [H]; 490

Cc1ccc(F)cc1F

- C-C: [CH3] + Fc1[c]ccc(F)c1; 447
- C-F: Cc1cc[c]cc1F + [F]; 528
- C-F: Cc1[c]cc(F)cc1 + [F]; 530
- C-H: [CH2]c1ccc(F)cc1F + [H]; 378
- C-H: Cc1[c]cc(F)cc1F + [H]; 474
- C-H: Cc1c[c]c(F)cc1F + [H]; 485
- C-H: Cc1ccc(F)[c]c1F + [H]; 493

CC(C)c1ccc2cc(C(C)C)oc2c1

- C-C: [CH3] + C[CH]c1ccc2cc(C(C)C)oc2c1; 317
- C-C: C[CH]C + CC(C)c1cc2cc[c]cc2o1; 422
- C-C: CC(C)c1ccc2c[c]oc2c1 + C[CH]C; 465
- C-C: C[CH]c1cc2ccc(C(C)C)cc2o1 + [CH3]; 309
- C-H: [CH2]C(C)c1ccc2cc(C(C)C)oc2c1 + [H]; 425
- C-H: C[C](C)c1ccc2cc(C(C)C)oc2c1 + [H]; 360
- C-H: CC(C)c1[c]cc2cc(C(C)C)oc2c1 + [H]; 470
- C-H: CC(C)c1c[c]c2cc(C(C)C)oc2c1 + [H]; 473
- C-H: CC(C)c1ccc2[c]c(C(C)C)oc2c1 + [H]; 501
- C-H: C[C](C)c1cc2ccc(C(C)C)cc2o1 + [H]; 344
- C-H: [CH2]C(C)c1cc2ccc(C(C)C)cc2o1 + [H]; 428
- C-H: CC(C)c1[c]c2oc(C(C)C)cc2cc1 + [H]; 478

CSCOC(=O)c1cccc(C(F)(F)F)c1

- C-S: [CH3] + O=C(OC[S])c1cccc(C(F)(F)F)c1; 309
- C-S: C[S] + [CH2]OC(=O)c1cccc(C(F)(F)F)c1; 302
- C-O: [CH2]SC + [O]C(=O)c1cccc(C(F)(F)F)c1; 344
- C-O: CSC[O] + O=[C]c1cccc(C(F)(F)F)c1; 412
- C-C: CSCO[C]=O + FC(F)(F)c1c[c]ccc1; 450
- C-C: CSCOC(=O)c1c[c]ccc1 + F[C](F)F; 461
- C-F: CSCOC(=O)c1cccc([C](F)F)c1 + [F]; 500
- C-H: [CH2]SCOC(=O)c1cccc(C(F)(F)F)c1 + [H]; 398
- C-H: CS[CH]OC(=O)c1cccc(C(F)(F)F)c1 + [H]; 396
- C-H: CSCOC(=O)c1[c]ccc(C(F)(F)F)c1 + [H]; 480
- C-H: CSCOC(=O)c1c[c]cc(C(F)(F)F)c1 + [H]; 475
- C-H: CSCOC(=O)c1cc[c]c(C(F)(F)F)c1 + [H]; 479
- C-H: CSCOC(=O)c1[c]c(C(F)(F)F)ccc1 + [H]; 481